**C58 fullerenes with a closed shell (±4 kcal/mol), calculated**

cage	pairs of pentagons that share an edge	roundness (shortest over longest axis)	energy above the lowest C58 cage with a closed shell (kcal/mol)
C58 no. 1083	6	0.77	46.7
C58 no. 1093	6	0.79	59.7
C58 no. 541	7	0.75	71.3
C58 no. 813	7	0.72	76.4
C58 no. 315	8	0.71	87.4
C58 no. 879	8	0.73	91.4
C58 no. 313	8	0.67	92.6
C58 no. 176	9	0.68	98.6
C58 no. 864	8	0.74	102.3
C58 no. 224	9	0.63	104.8
C58 no. 704	8	0.71	104.9
C58 no. 747	10	0.75	120.6